Conformers of C=CO[C@@H](/C=C\C(C)=O)c1ccc(C#N)cc1, calculated (isolated molecules, atoms numbered as in the SMILES, hydrogens last, from a machine-learned potential, ±0.1 kcal/mol)

conformer: shape | energy above the lowest (kcal/mol)
- 1: C1-C2-O3-C4 3°; C2-O3-C4-C5 166°; O3-C4-C5-C6 -141°; C5-C6-C7-C8 164°; O3-C4-C10-C11 150° | 0.00
- 2: C1-C2-O3-C4 1°; C2-O3-C4-C5 77°; O3-C4-C5-C6 -143°; C5-C6-C7-C8 167°; O3-C4-C10-C11 150° | 0.28
- 3: C1-C2-O3-C4 -164°; C2-O3-C4-C5 75°; O3-C4-C5-C6 -137°; C5-C6-C7-C8 162°; O3-C4-C10-C11 -22° | 1.81